Computed isomers (gas phase, 298.15 K)

C16H30N4O2 (±0.014 eV):

isomer: relative enthalpy (eV)
CCNC[C@@H]1C[C@@]1([C@H](C)OCC)[C@@H](C)CCCc1nnno1: 0.031
CCNC[C@@H]1C[C@@]1([C@@H](C)CCCc1nnno1)[C@@H](C)OCC: 0.025
CCNC[C@@H]1C[C@@]1([C@H](C)CCCc1nnno1)[C@@H](C)OCC: 0.024
CCNC[C@@H]1C[C@]1([C@@H](C)CCCc1nnno1)[C@@H](C)OCC: 0.000

C9H15F2N (±0.01 eV):

FC(F)[C@@H]1CC[C@@H]2CCN[C@H]2C1: 0.077
FC(F)[C@@H]1CC[C@@H]2CCN[C@@H]2C1: 0.020
FC(F)[C@@H]1CC[C@H]2CCN[C@H]2C1: 0.006
FC(F)[C@@H]1CC[C@H]2CCN[C@@H]2C1: 0.000

C8H14O3 (±0.009 eV):

CO[C@@H]1C[C@H](C(C)C)C(=O)O1: 0.051
CO[C@@H]1C[C@@H](C(C)C)C(=O)O1: 0.000

C6H6BrNO (±0.018 eV):

C#C[C@@H]1CC(=O)N(Br)C1: 2.432
C#CN1C[C@@H](Br)CC1=O: 1.809
COc1cncc(Br)c1: 0.844
COc1cccnc1Br: 0.823
OCc1cncc(Br)c1: 0.559
OCc1cccnc1Br: 0.448
CC(=O)c1ccc(Br)[nH]1: 0.170
Nc1ccc(Br)cc1O: 0.000

C7H9ClO3 (±0.009 eV):

CC(=O)CC(=O)/C=C\[C@@H](O)Cl: 0.033
CC(=O)CC(=O)/C=C/[C@@H](O)Cl: 0.000

C16H24N6 (±0.04 eV):

C=C[C@@H]1CCC[C@@](C=C)(/N=N/c2cc(CN)nc(CN)n2)C1: 2.342
CN(C)[C@@]1(Cc2nccnn2)CNC[C@@H](C#N)[C@H]2CCC[C@@H]21: 2.235
CCc1ccncc1/C=C\Nc1nnnn1C(C)(C)C(C)C: 1.424
C=Cc1cccc2nc(N(C)CNN)nc(NC(C)(C)C)c12: 0.713
CNc1nc2c([nH]1)[C@@H](C(C)(C)[C@@H](N)c1cnccn1)CCC2: 0.000